Computed enthalpies of homolysis (isolated molecules, 298.15 K, from a machine-learned potential, ±0.6 kcal/mol)

COc1ccc(CC(=O)CC(O)NC(C)=O)cc1:

bond: radicals formed | enthalpy of homolysis (kcal/mol)
C-O: methyl radical, [CH3] + CC(=O)NC(O)CC(=O)Cc1ccc([O])cc1 | 64.8
C-O: methoxy radical, C[O] + CC(=O)NC(O)CC(=O)Cc1cc[c]cc1 | 102.0
C-C: COc1cc[c]cc1 + [CH2]C(=O)CC(O)NC(C)=O | 98.2
C-C: [CH2]c1ccc(OC)cc1 + CC(=O)NC(O)C[C]=O | 74.8
C-C: COc1ccc(C[C]=O)cc1 + [CH2]C(O)NC(C)=O | 88.3
C-C: [CH2]C(=O)Cc1ccc(OC)cc1 + CC(=O)N[CH]O | 82.5
C-O: COc1ccc(CC(=O)C[CH]NC(C)=O)cc1 + hydroxyl radical, [OH] | 95.6
C-N: COc1ccc(CC(=O)C[CH]O)cc1 + CC([NH])=O | 98.5
C-N: COc1ccc(CC(=O)CC([NH])O)cc1 + acetyl radical, C[C]=O | 98.6
C-C: COc1ccc(CC(=O)CC(O)N[C]=O)cc1 + methyl radical, [CH3] | 90.6
C-H: [CH2]Oc1ccc(CC(=O)CC(O)NC(C)=O)cc1 + hydrogen atom, [H] | 97.7
C-H: COc1[c]cc(CC(=O)CC(O)NC(C)=O)cc1 + hydrogen atom, [H] | 112.6
C-H: COc1c[c]c(CC(=O)CC(O)NC(C)=O)cc1 + hydrogen atom, [H] | 112.7
C-H: COc1ccc([CH]C(=O)CC(O)NC(C)=O)cc1 + hydrogen atom, [H] | 82.2
C-H: COc1ccc(CC(=O)[CH]C(O)NC(C)=O)cc1 + hydrogen atom, [H] | 97.8
C-H: COc1ccc(CC(=O)C[C](O)NC(C)=O)cc1 + hydrogen atom, [H] | 91.5
O-H: COc1ccc(CC(=O)CC([O])NC(C)=O)cc1 + hydrogen atom, [H] | 110.0
N-H: COc1ccc(CC(=O)CC(O)[N]C(C)=O)cc1 + hydrogen atom, [H] | 109.9
C-H: [CH2]C(=O)NC(O)CC(=O)Cc1ccc(OC)cc1 + hydrogen atom, [H] | 98.3

COc1ccc(CC(=O)CC(O)[SiH3])cc1:

C-O: methyl radical, [CH3] + [O]c1ccc(CC(=O)CC(O)[SiH3])cc1 | 65.1
C-O: methoxy radical, C[O] + O=C(Cc1cc[c]cc1)CC(O)[SiH3] | 102.2
C-C: COc1cc[c]cc1 + [CH2]C(=O)CC(O)[SiH3] | 98.2
C-C: [CH2]c1ccc(OC)cc1 + O=[C]CC(O)[SiH3] | 72.8
C-C: COc1ccc(C[C]=O)cc1 + [CH2]C(O)[SiH3] | 84.8
C-C: [CH2]C(=O)Cc1ccc(OC)cc1 + O[CH][SiH3] | 77.5
C-O: COc1ccc(CC(=O)C[CH][SiH3])cc1 + hydroxyl radical, [OH] | 90.3
C-Si: COc1ccc(CC(=O)C[CH]O)cc1 + [SiH3] | 76.9
C-H: [CH2]Oc1ccc(CC(=O)CC(O)[SiH3])cc1 + hydrogen atom, [H] | 97.8
C-H: COc1[c]cc(CC(=O)CC(O)[SiH3])cc1 + hydrogen atom, [H] | 112.7
C-H: COc1c[c]c(CC(=O)CC(O)[SiH3])cc1 + hydrogen atom, [H] | 112.6
C-H: COc1ccc([CH]C(=O)CC(O)[SiH3])cc1 + hydrogen atom, [H] | 83.0
C-H: COc1ccc(CC(=O)[CH]C(O)[SiH3])cc1 + hydrogen atom, [H] | 89.9
C-H: COc1ccc(CC(=O)C[C](O)[SiH3])cc1 + hydrogen atom, [H] | 86.7
O-H: COc1ccc(CC(=O)CC([O])[SiH3])cc1 + hydrogen atom, [H] | 99.0
Si-H: COc1ccc(CC(=O)CC(O)[SiH2])cc1 + hydrogen atom, [H] | 92.7

CP(C)CC(=O)CC(O)C(N)=O:

C-P: methyl radical, [CH3] + C[P]CC(=O)CC(O)C(N)=O | 74.2
C-P: C[P]C + [CH2]C(=O)CC(O)C(N)=O | 68.9
C-C: [CH2]P(C)C + NC(=O)C(O)C[C]=O | 82.2
C-C: CP(C)C[C]=O + [CH2]C(O)C(N)=O | 87.7
C-C: [CH2]C(=O)CP(C)C + NC(=O)[CH]O | 74.0
C-O: CP(C)CC(=O)C[CH]C(N)=O + hydroxyl radical, [OH] | 94.0
C-C: CP(C)CC(=O)C[CH]O + N[C]=O | 85.9
C-N: CP(C)CC(=O)CC(O)[C]=O + amino radical, [NH2] | 102.9
C-H: [CH2]P(C)CC(=O)CC(O)C(N)=O + hydrogen atom, [H] | 97.2
C-H: CP(C)[CH]C(=O)CC(O)C(N)=O + hydrogen atom, [H] | 88.2
C-H: CP(C)CC(=O)[CH]C(O)C(N)=O + hydrogen atom, [H] | 91.7
C-H: CP(C)CC(=O)C[C](O)C(N)=O + hydrogen atom, [H] | 84.5
O-H: CP(C)CC(=O)CC([O])C(N)=O + hydrogen atom, [H] | 108.2
N-H: CP(C)CC(=O)CC(O)C([NH])=O + hydrogen atom, [H] | 116.4